Distorted molecules, computed forces (eV/Å, ±0.009) and positions (Å). Atoms in the order of the SMILES, hydrogens last

## C=C[C@H](S/C=C/NC(C)=O)c1ccc(Cl)cc1

Energy above the relaxed shape: 0.28 eV

Forces:
C1 0.05 -0.01 0.00
C2 -0.02 0.03 -0.01
C3 -0.01 0.02 -0.15
S4 0.02 0.01 -0.03
C5 0.04 0.03 0.00
C6 -0.03 -0.02 0.00
N7 0.01 0.04 -0.02
C8 0.00 -0.02 0.00
C9 0.00 0.01 -0.02
O10 0.00 0.01 0.00
C11 0.52 0.24 1.56
C12 0.05 -0.03 0.34
C13 -0.01 -0.01 0.00
C14 0.20 0.25 -0.01
Cl15 0.02 0.02 0.02
C16 1.07 1.22 0.33
C17 -3.84 -3.52 -4.51
H18 0.00 -0.01 0.01
H19 -0.01 0.02 -0.01
H20 -0.01 -0.01 0.00
H21 0.01 0.01 -0.01
H22 -0.01 -0.02 0.01
H23 0.00 0.01 0.00
H24 -0.01 -0.01 0.00
H25 -0.01 0.00 0.00
H26 0.00 0.00 0.01
H27 0.01 0.00 0.01
H28 0.03 0.03 0.02
H29 -0.01 -0.01 -0.02
H30 -0.10 -0.13 0.02
H31 2.05 1.86 2.44

Positions:
C1 -3.01 3.12 -0.52
C2 -1.69 2.99 -0.54
C3 -0.92 1.75 -0.17
S4 0.14 1.34 -1.61
C5 1.04 -0.01 -0.96
C6 2.37 0.05 -0.85
N7 3.15 -1.04 -0.46
C8 4.52 -0.95 -0.33
C9 5.21 -2.23 0.08
O10 5.13 0.08 -0.54
C11 -1.76 0.58 0.27
C12 -2.54 -0.14 -0.64
C13 -3.33 -1.20 -0.22
C14 -3.34 -1.54 1.13
Cl15 -4.31 -2.87 1.66
C16 -2.57 -0.85 2.05
C17 -1.74 0.26 1.67
H18 -3.66 2.30 -0.23
H19 -3.47 4.05 -0.80
H20 -1.07 3.83 -0.85
H21 -0.23 2.00 0.64
H22 0.49 -0.91 -0.72
H23 2.95 0.93 -1.07
H24 2.70 -1.91 -0.27
H25 4.52 -3.05 0.26
H26 5.89 -2.51 -0.72
H27 5.79 -2.04 0.97
H28 -2.52 0.13 -1.69
H29 -3.93 -1.76 -0.92
H30 -2.58 -1.13 3.09
H31 -1.19 0.76 2.32

## O=CN(CO)C[C@H]1CO1

Energy above the relaxed shape: 4.27 eV

Forces:
O1 1.88 0.29 4.96
C2 -6.71 -8.47 -3.16
N3 -2.93 4.08 -10.41
C4 1.70 -0.10 1.93
O5 2.77 10.15 2.59
C6 0.15 -1.24 4.91
C7 0.11 1.41 -1.93
C8 -2.21 6.96 0.02
O9 1.24 -3.15 8.05
H10 4.21 5.20 1.78
H11 0.26 -2.27 -0.58
H12 -0.19 -0.40 2.37
H13 -1.93 -8.64 -1.42
H14 0.95 -0.26 -1.60
H15 -0.68 1.59 -1.40
H16 -0.36 -0.45 0.03
H17 0.71 1.38 -1.01
H18 1.04 -6.08 -5.14

Positions:
O1 -0.48 1.71 -2.00
C2 0.04 1.86 -0.84
N3 -0.21 0.88 0.37
C4 0.55 1.06 1.44
O5 1.74 0.31 1.28
C6 -1.19 -0.15 0.03
C7 -0.68 -1.50 -0.39
C8 0.62 -1.66 -1.14
O9 0.50 -1.92 0.11
H10 0.62 2.60 -0.67
H11 0.73 2.18 1.69
H12 -0.10 0.63 2.15
H13 1.64 -0.52 1.14
H14 -1.75 -0.28 1.06
H15 -2.00 0.04 -0.60
H16 -1.43 -2.25 -0.55
H17 1.17 -0.78 -1.28
H18 0.75 -2.37 -1.74

## CC#Cc1cc(COC)[nH]n1

Energy above the relaxed shape: 1.26 eV

Forces:
C1 3.84 1.03 2.88
C2 -1.24 -4.75 -3.82
C3 0.08 2.45 1.84
C4 2.11 1.27 2.13
C5 0.34 3.17 -0.87
C6 -0.66 -4.48 -2.49
C7 -1.86 4.17 -0.44
O8 -0.20 -0.02 0.15
C9 0.54 -2.83 0.94
N10 1.79 3.75 1.26
N11 -1.70 -1.47 -1.38
H12 -0.18 -0.62 0.39
H13 -2.53 0.85 -2.13
H14 -0.57 0.11 0.21
H15 -0.57 -1.35 0.84
H16 -0.01 -0.79 0.72
H17 1.69 -1.64 0.25
H18 0.37 1.08 -0.16
H19 -0.43 0.60 1.19
H20 -0.22 0.74 -1.88
H21 -0.58 -1.29 0.37

Positions:
C1 -1.16 -3.55 -3.42
C2 -0.87 -2.37 -2.48
C3 -0.61 -1.43 -1.85
C4 -0.55 -0.33 -0.98
C5 -0.67 -0.31 0.46
C6 -0.33 1.04 0.87
C7 -0.26 1.65 2.18
O8 0.86 2.54 2.26
C9 2.05 1.84 2.39
N10 -0.01 1.59 -0.32
N11 0.03 0.83 -1.37
H12 -1.40 -4.41 -2.83
H13 -1.91 -3.36 -4.06
H14 -0.23 -3.77 -3.98
H15 -0.98 -1.05 1.11
H16 -0.28 0.95 2.98
H17 -1.17 2.40 2.25
H18 2.89 2.47 2.54
H19 2.28 1.18 1.49
H20 2.05 1.19 3.38
H21 0.40 2.54 -0.43

## C=C[C@H](F)N/C=C\Cl

Energy above the relaxed shape: 1.21 eV

Forces:
C1 -1.48 -3.02 -2.56
C2 1.99 0.82 -0.06
C3 0.64 -0.40 0.57
F4 -1.31 -0.95 -0.50
N5 -2.76 3.96 -1.22
C6 4.08 -4.48 -2.42
C7 -2.90 1.73 5.80
Cl8 0.58 -0.60 -0.31
H9 0.76 0.96 0.48
H10 -0.54 1.54 2.22
H11 -0.25 -0.05 -0.13
H12 0.88 -0.77 0.78
H13 0.79 -0.43 0.29
H14 -2.01 2.68 -0.29
H15 1.52 -0.99 -2.67

Positions:
C1 1.38 0.10 -2.45
C2 0.19 -0.16 -1.85
C3 -0.21 0.56 -0.60
F4 0.84 1.53 -0.24
N5 -0.36 -0.41 0.47
C6 -1.00 0.16 1.64
C7 -0.74 -0.44 2.75
Cl8 0.21 -1.80 3.05
H9 2.05 0.83 -2.13
H10 1.66 -0.55 -3.40
H11 -0.45 -0.96 -2.17
H12 -1.12 1.19 -0.80
H13 0.35 -1.09 0.57
H14 -1.58 0.96 1.47
H15 -1.30 -0.06 3.77